**Computed acidities of C=C(C)C=Cc1ccc(N)cc1 (isolated molecules, 298.15 K, ±2 kJ/mol)**

ion formed: atom, deprotonation enthalpy (kJ/mol)
C=C(C)C=Cc1ccc([NH-])cc1: N, 1493.0